# Electron affinities of radicals, calculated (isolated molecules, 298.15 K, ±2 kJ/mol)

radical: anion | electron affinity (kJ/mol)
COc1cocc1C[NH]: COc1cocc1C[NH-] | 99
COc1cocc1C[O]: COc1cocc1C[O-] | 209